Computed positions (Å) and forces (eV/Å, ±0.009), distorted molecules. Atoms in the order of the SMILES, hydrogens last

# O=C(CCF)OCCl

Energy above the relaxed shape: 6.000 eV

O1: at (-0.040, 0.654, -1.378); force (0.147, -4.722, 7.437)
C2: at (0.006, -0.063, -0.061); force (7.113, 7.778, -9.425)
C3: at (-1.125, -0.396, 0.631); force (2.256, -0.457, 3.353)
C4: at (-2.204, -0.832, -0.067); force (4.477, 3.464, -11.105)
F5: at (-1.905, -1.820, -0.845); force (0.685, -7.417, -1.310)
O6: at (1.283, 0.016, 0.588); force (-2.031, -0.141, -1.921)
C7: at (2.479, 0.537, -0.210); force (-0.841, -0.459, 3.486)
Cl8: at (2.690, 2.274, -0.172); force (-0.329, 0.473, 0.385)
H9: at (-1.517, 0.417, 1.079); force (-0.688, 3.625, 1.569)
H10: at (-0.816, -0.910, 1.474); force (0.334, -1.992, 1.739)
H11: at (-2.274, -0.239, -1.087); force (-0.964, 1.904, 2.974)
H12: at (-2.943, -0.803, 0.452); force (-9.289, -0.990, 5.541)
H13: at (2.374, 0.364, -1.238); force (-0.028, -1.243, -1.032)
H14: at (3.286, 0.125, 0.474); force (-0.841, 0.177, -1.692)

# C/C(=C/CO)c1ccc(F)cc1

Energy above the relaxed shape: 0.289 eV

C1: at (1.612, 1.812, 0.831); force (-0.008, 0.018, -0.016)
C2: at (0.372, 1.183, 0.260); force (-0.054, 0.074, -0.146)
C3: at (-0.713, 1.922, -0.015); force (-0.006, 0.034, 0.008)
C4: at (-2.039, 1.431, -0.502); force (0.015, -0.004, 0.003)
O5: at (-3.097, 1.935, 0.308); force (-0.019, 0.010, -0.020)
C6: at (0.440, -0.276, 0.001); force (0.496, -0.230, 1.542)
C7: at (0.152, -0.800, -1.261); force (0.095, -0.116, 0.292)
C8: at (0.230, -2.165, -1.512); force (0.010, -0.048, -0.008)
C9: at (0.602, -3.004, -0.480); force (-0.009, 0.270, 0.103)
F10: at (0.681, -4.325, -0.711); force (0.007, 0.042, 0.044)
C11: at (0.902, -2.528, 0.784); force (0.171, 1.325, 1.078)
C12: at (0.847, -1.130, 1.091); force (-1.502, -2.564, -6.312)
H13: at (2.462, 1.657, 0.164); force (-0.001, 0.000, 0.007)
H14: at (1.473, 2.881, 0.981); force (0.002, -0.007, 0.003)
H15: at (1.876, 1.363, 1.789); force (0.005, 0.000, 0.006)
H16: at (-0.671, 2.990, 0.178); force (-0.009, -0.004, 0.007)
H17: at (-2.066, 0.341, -0.542); force (-0.001, 0.002, 0.004)
H18: at (-2.248, 1.807, -1.503); force (-0.005, 0.005, -0.012)
H19: at (-2.941, 1.635, 1.205); force (0.009, -0.006, 0.020)
H20: at (-0.121, -0.126, -2.062); force (0.008, 0.024, 0.038)
H21: at (0.015, -2.576, -2.487); force (-0.006, 0.002, -0.010)
H22: at (1.188, -3.219, 1.563); force (-0.006, -0.147, -0.070)
H23: at (1.062, -0.779, 1.997); force (0.811, 1.321, 3.438)

# C[Si](C)(C)[C@H](O)C(=O)CCN

Energy above the relaxed shape: 8.544 eV

C1: at (-1.762, -1.377, -0.430); force (9.137, 4.151, -4.351)
Si2: at (-1.282, 0.481, -0.284); force (-5.815, -0.296, 1.683)
C3: at (-2.740, 1.594, -1.191); force (0.176, -3.349, 4.265)
C4: at (-1.150, 1.011, 1.554); force (-1.632, -5.147, -2.325)
C5: at (0.086, 0.766, -1.278); force (6.147, 0.085, -4.434)
O6: at (-0.149, 0.344, -2.750); force (-0.732, 1.653, 2.818)
C7: at (1.438, -0.030, -0.747); force (-1.856, -3.713, -6.631)
O8: at (1.778, -1.186, -1.489); force (-1.685, 6.669, 4.683)
C9: at (2.110, 0.596, 0.385); force (5.891, -5.260, -3.082)
C10: at (2.634, -0.720, 1.164); force (7.644, 4.334, -0.678)
N11: at (1.720, -1.641, 1.456); force (6.912, 9.447, 19.818)
H12: at (-1.970, -1.702, -1.425); force (0.887, -0.198, -0.968)
H13: at (-1.092, -1.983, 0.137); force (1.304, -0.565, -0.300)
H14: at (-2.519, -1.623, -0.033); force (-10.916, -2.329, 5.882)
H15: at (-2.715, 1.120, -2.099); force (-0.031, -0.509, -2.659)
H16: at (-2.468, 2.614, -1.161); force (-0.395, 1.029, 0.010)
H17: at (-3.687, 1.169, -0.657); force (1.376, 1.625, -0.806)
H18: at (-0.451, 0.379, 2.057); force (0.000, -0.621, 0.726)
H19: at (-2.176, 0.987, 1.884); force (-0.192, -0.448, 0.569)
H20: at (-0.857, 1.924, 1.622); force (1.965, 5.938, 0.396)
H21: at (0.358, 1.860, -1.423); force (-0.129, -1.142, 0.696)
H22: at (0.353, -0.447, -2.732); force (0.927, -1.645, -0.374)
H23: at (1.507, 0.993, 1.013); force (-4.139, 3.447, 3.638)
H24: at (2.956, 1.250, -0.029); force (-1.161, -0.876, 0.915)
H25: at (3.360, -0.273, 2.166); force (-2.644, -1.429, -2.521)
H26: at (3.478, -1.166, 0.527); force (-0.813, 0.879, 0.485)
H27: at (2.123, -2.219, 2.355); force (-1.829, 1.768, -3.059)
H28: at (1.390, -2.151, 0.958); force (-8.398, -13.501, -14.394)

# CC#C/C=C\C(=O)C[S@](C)=O

Energy above the relaxed shape: 0.147 eV

C1: at (-2.429, 2.061, -0.937); force (-0.377, -3.447, 0.308)
C2: at (-1.735, 1.590, 0.253); force (0.020, -0.088, 0.073)
C3: at (-1.120, 1.157, 1.203); force (-0.014, 0.017, -0.035)
C4: at (-0.451, 0.632, 2.339); force (-0.008, 0.006, 0.004)
C5: at (0.673, -0.113, 2.361); force (-0.009, 0.007, -0.004)
C6: at (1.501, -0.561, 1.225); force (0.006, -0.001, 0.008)
O7: at (2.367, -1.399, 1.414); force (0.009, -0.007, -0.006)
C8: at (1.281, -0.011, -0.162); force (-0.002, -0.005, 0.018)
S9: at (-0.010, -0.968, -1.029); force (-0.003, 0.008, -0.021)
C10: at (1.069, -2.312, -1.524); force (-0.012, -0.005, 0.013)
O11: at (-0.335, -0.201, -2.257); force (0.001, -0.012, 0.011)
H12: at (-2.327, 3.053, -1.034); force (0.377, 3.668, -0.356)
H13: at (-2.010, 1.569, -1.814); force (-0.017, -0.075, 0.001)
H14: at (-3.492, 1.831, -0.873); force (0.008, -0.071, 0.005)
H15: at (-0.922, 0.841, 3.292); force (0.005, -0.007, -0.007)
H16: at (1.031, -0.477, 3.314); force (0.005, -0.002, 0.005)
H17: at (2.201, -0.079, -0.737); force (0.004, 0.001, -0.002)
H18: at (0.893, 1.004, -0.154); force (-0.003, 0.007, -0.006)
H19: at (0.451, -3.055, -2.020); force (0.001, 0.003, 0.000)
H20: at (1.542, -2.731, -0.637); force (0.006, -0.006, 0.001)
H21: at (1.813, -1.914, -2.212); force (0.005, 0.007, -0.009)